**Bond dissociation enthalpies (computed, isolated molecules, 298.15 K, ±2 kJ/mol)**

COc1cocc1[N+](=O)[O-]

bond: radicals formed; bond dissociation enthalpy (kJ/mol)
C-H: COc1co[c]c1[N+](=O)[O-] + hydrogen atom ([H]); 509.8
C-H: COc1[c]occ1[N+](=O)[O-] + hydrogen atom ([H]); 508.2
C-O: methoxy radical (C[O]) + O=[N+]([O-])c1[c]coc1; 438.6
C-H: [CH2]Oc1cocc1[N+](=O)[O-] + hydrogen atom ([H]); 414.8
C-N: COc1[c]coc1 + O=[N+][O-]; 316.4
C-O: methyl radical ([CH3]) + [O]c1cocc1[N+](=O)[O-]; 266.1

O=C(O)c1nccc(S)n1

C-H: O=C(O)c1nc[c]c(S)n1 + hydrogen atom ([H]); 483.2
O-H: [O]C(=O)c1nccc(S)n1 + hydrogen atom ([H]); 463.2
C-O: O=[C]c1nccc(S)n1 + hydroxyl radical ([OH]); 460.7
C-H: O=C(O)c1n[c]cc(S)n1 + hydrogen atom ([H]); 455.8
C-C: O=[C]O + Sc1ccn[c]n1; 414.5
S-H: O=C(O)c1nccc([S])n1 + hydrogen atom ([H]); 379.4
C-S: O=C(O)c1n[c]ccn1 + sulfanyl radical ([SH]); 361.5

CN(C)c1ccnc(C(=O)O)n1

C-H: CN(C)c1[c]cnc(C(=O)O)n1 + hydrogen atom ([H]); 473.0
C-O: CN(C)c1ccnc([C]=O)n1 + hydroxyl radical ([OH]); 465.4
O-H: CN(C)c1ccnc(C([O])=O)n1 + hydrogen atom ([H]); 464.9
C-H: CN(C)c1c[c]nc(C(=O)O)n1 + hydrogen atom ([H]); 454.5
C-N: C[N]C + O=C(O)c1n[c]ccn1; 429.8
C-C: CN(C)c1ccn[c]n1 + O=[C]O; 419.9
C-H: [CH2]N(C)c1ccnc(C(=O)O)n1 + hydrogen atom ([H]); 383.2
C-N: methyl radical ([CH3]) + C[N]c1ccnc(C(=O)O)n1; 345.8

CNS(=O)(=O)CC#N

C-C: [CH2]S(=O)(=O)NC + [C]#N; 494.8
N-H: C[N]S(=O)(=O)CC#N + hydrogen atom ([H]); 426.3
C-H: [CH2]NS(=O)(=O)CC#N + hydrogen atom ([H]); 401.9
C-H: CNS(=O)(=O)[CH]C#N + hydrogen atom ([H]); 399.3
C-N: methyl radical ([CH3]) + N#CCS([NH])(=O)=O; 378.1
N-S: C[NH] + N#CC[S](=O)=O; 325.6
C-S: CN[S](=O)=O + [CH2]C#N; 261.1

CC(C)(C)CSSCCF

C-F: [CH2]CSSCC(C)(C)C + fluorine atom ([F]); 465.4
C-H: [CH2]C(C)(C)CSSCCF + hydrogen atom ([H]); 427.9
C-H: CC(C)(C)CSSC[CH]F + hydrogen atom ([H]); 410.5
C-H: CC(C)(C)[CH]SSCCF + hydrogen atom ([H]); 394.9
C-H: CC(C)(C)CSS[CH]CF + hydrogen atom ([H]); 392.1
C-C: [CH2]SSCC(C)(C)C + [CH2]F; 360.2
C-C: methyl radical ([CH3]) + C[C](C)CSSCCF; 356.1
C-C: tert-butyl radical (C[C](C)C) + [CH2]SSCCF; 341.6
S-S: CC(C)(C)C[S] + FCC[S]; 271.5
C-S: [CH2]C(C)(C)C + FCCS[S]; 252.3
C-S: CC(C)(C)CS[S] + [CH2]CF; 249.3

CC(C)C1CC(F)CCC1O

C-F: CC(C)C1C[CH]CCC1O + fluorine atom ([F]); 482.5
O-H: CC(C)C1CC(F)CCC1[O] + hydrogen atom ([H]); 439.9
C-H: [CH2]C(C)C1CC(F)CCC1O + hydrogen atom ([H]); 422.4
C-H: CC(C)C1CC(F)[CH]CC1O + hydrogen atom ([H]); 418.8
C-H: CC(C)C1CC(F)C[CH]C1O + hydrogen atom ([H]); 417.6
C-H: CC(C)C1[CH]C(F)CCC1O + hydrogen atom ([H]); 417.6
C-H: CC(C)C1C[C](F)CCC1O + hydrogen atom ([H]); 411.7
C-H: CC(C)[C]1CC(F)CCC1O + hydrogen atom ([H]); 408.8
C-H: C[C](C)C1CC(F)CCC1O + hydrogen atom ([H]); 400.8
C-O: CC(C)C1[CH]CCC(F)C1 + hydroxyl radical ([OH]); 398.5
C-H: CC(C)C1CC(F)CC[C]1O + hydrogen atom ([H]); 392.7
C-C: methyl radical ([CH3]) + C[CH]C1CC(F)CCC1O; 359.7
C-C: isopropyl radical (C[CH]C) + OC1[CH]CC(F)CC1; 359.7

C=CCCC(C=C)C=O

C-H: [CH]=CC(C=O)CCC=C + hydrogen atom ([H]); 464.9
C-H: [CH]=CCCC(C=C)C=O + hydrogen atom ([H]); 464.6
C-H: C=[C]C(C=O)CCC=C + hydrogen atom ([H]); 452.1
C-H: C=[C]CCC(C=C)C=O + hydrogen atom ([H]); 450.4
C-C: vinyl radical ([CH]=C) + [CH2]CC(C=C)C=O; 419.9
C-H: C=CC[CH]C(C=C)C=O + hydrogen atom ([H]); 417.4
C-C: C=CCC[CH]C=O + vinyl radical ([CH]=C); 377.1
C-H: C=CCCC([C]=O)C=C + hydrogen atom ([H]); 372.2
C-H: C=C[CH]CC(C=C)C=O + hydrogen atom ([H]); 359.8
C-H: C=CCC[C](C=C)C=O + hydrogen atom ([H]); 328.1
C-C: allyl radical ([CH2]C=C) + [CH2]C(C=C)C=O; 315.3
C-C: [CH2]CC=C + C=C[CH]C=O; 290.7
C-C: C=C[CH]CCC=C + formyl radical ([CH]=O); 287.4

CC1CC(Cc2ccccc2)CO1

C-H: CC1CC(Cc2cc[c]cc2)CO1 + hydrogen atom ([H]); 472.2
C-H: CC1CC(Cc2[c]cccc2)CO1 + hydrogen atom ([H]); 470.2
C-H: CC1CC(Cc2c[c]ccc2)CO1 + hydrogen atom ([H]); 470.2
C-C: [CH2]C1COC(C)C1 + phenyl radical ([c]1ccccc1); 430.2
C-H: [CH2]C1CC(Cc2ccccc2)CO1 + hydrogen atom ([H]); 428.8
C-H: CC1[CH]C(Cc2ccccc2)CO1 + hydrogen atom ([H]); 410.9
C-H: CC1C[C](Cc2ccccc2)CO1 + hydrogen atom ([H]); 403.5
C-H: CC1CC(Cc2ccccc2)[CH]O1 + hydrogen atom ([H]); 389.3
C-H: C[C]1CC(Cc2ccccc2)CO1 + hydrogen atom ([H]); 387.8
C-H: CC1CC([CH]c2ccccc2)CO1 + hydrogen atom ([H]); 370.8
C-C: methyl radical ([CH3]) + [CH]1CC(Cc2ccccc2)CO1; 359.4
C-C: CC1C[CH]CO1 + benzyl radical ([CH2]c1ccccc1); 316.1